Enthalpies of homolysis, calculated (gas phase, 298.15 K, ±0.6 kcal/mol)

FC(F)(F)NC(=S)NC(F)(F)F:

bond: radicals formed; enthalpy of homolysis (kcal/mol)
- C-F: [F] (fluorine atom) + F[C](F)NC(=S)NC(F)(F)F; 123.6
- C-N: F[C](F)F + [NH]C(=S)NC(F)(F)F; 86.1
- C-N: [NH]C(F)(F)F + FC(F)(F)N[C]=S; 88.9
- N-H: FC(F)(F)[N]C(=S)NC(F)(F)F + [H] (hydrogen atom); 93.4

N#Cc1ccc(C(c2ccccc2)C(F)F)cc1:

- C-C: [C]#N + FC(F)C(c1cc[c]cc1)c1ccccc1; 134.1
- C-C: N#Cc1cc[c]cc1 + FC(F)[CH]c1ccccc1; 91.8
- C-C: N#Cc1ccc([CH]C(F)F)cc1 + [c]1ccccc1 (phenyl radical); 90.9
- C-C: N#Cc1ccc([CH]c2ccccc2)cc1 + F[CH]F; 75.0
- C-F: N#Cc1ccc(C([CH]F)c2ccccc2)cc1 + [F] (fluorine atom); 120.3
- C-H: N#Cc1[c]cc(C(c2ccccc2)C(F)F)cc1 + [H] (hydrogen atom); 114.5
- C-H: N#Cc1c[c]c(C(c2ccccc2)C(F)F)cc1 + [H] (hydrogen atom); 113.6
- C-H: N#Cc1ccc([C](c2ccccc2)C(F)F)cc1 + [H] (hydrogen atom); 85.4
- C-H: N#Cc1ccc(C(c2[c]cccc2)C(F)F)cc1 + [H] (hydrogen atom); 112.9
- C-H: N#Cc1ccc(C(c2c[c]ccc2)C(F)F)cc1 + [H] (hydrogen atom); 112.9
- C-H: N#Cc1ccc(C(c2cc[c]cc2)C(F)F)cc1 + [H] (hydrogen atom); 113.2
- C-H: N#Cc1ccc(C([C](F)F)c2ccccc2)cc1 + [H] (hydrogen atom); 101.3